# Electron affinities of radicals, computed (isolated molecules, 298.15 K, machine-learned potential, ±0.5 kcal/mol)

| radical | anion | electron affinity (kcal/mol) |
| --- | --- | --- |
| C#CCC1=CC1C[NH] | C#CCC1=CC1C[NH-] | 20.3 |
| C#CCC1=CC1[CH]C#N | C#CCC1=CC1[CH-]C#N | 35.1 |
| C#CC1=CC1[CH]C(=O)O | C#CC1=CC1[CH-]C(=O)O | 42.5 |
| C#CC1C=C1S([CH2])=O | C#CC1C=C1S([CH2-])=O | 49.3 |
| C#CC1C=C1S([CH2])(=O)=O | C#CC1C=C1S([CH2-])(=O)=O | 63.0 |
| [C]#CCC1=CC1CN | [C-]#CCC1=CC1CN | 76.0 |
| [C]#CC1C=C1S(C)=O | [C-]#CC1C=C1S(C)=O | 77.1 |
| [C]#CCC1=CC1CC#N | [C-]#CCC1=CC1CC#N | 79.5 |
| C#CC1=CC1CC([O])=O | C#CC1=CC1CC(=O)[O-] | 79.9 |
| [C]#CC1C=C1S(C)(=O)=O | [C-]#CC1C=C1S(C)(=O)=O | 81.5 |
| [C]#CC1=CC1C1CO1 | [C-]#CC1=CC1C1CO1 | 82.0 |
| [C]#CC1=CC1CC(=O)O | [C-]#CC1=CC1CC(=O)O | 90.2 |